**Bond lengths and angles of NCCO[C@H](O)[C@@H]1CCc2ncn(/C=N\O)c2O1, calculated (gas phase, atoms numbered as in the SMILES, hydrogens last)**

bond	length (Å)
N1-C2	1.459
C2-C3	1.506
C3-O4	1.426
O4-C5	1.396
C5-O6	1.398
C5-C7	1.520
C7-C8	1.526
C8-C9	1.535
C9-C10	1.487
C10:N11	1.388
N11:C12	1.301
C12:N13	1.397
N13-C14	1.390
C14=N15	1.275
N15-O16	1.400
N13:C17	1.383
C17-O18	1.346
O18-C7	1.440
C17:C10	1.351

angle	value (degrees)
N1-C2-C3	109.8
C2-C3-O4	107.6
C3-O4-C5	113.1
O4-C5-O6	112.3
O4-C5-C7	106.2
O6-C5-C7	112.7
C5-C7-C8	112.9
C5-C7-O18	105.4
C8-C7-O18	111.8
C7-C8-C9	112.0
C8-C9-C10	106.7
C9-C10-N11	129.2
C9-C10-C17	121.5
N11-C10-C17	109.2